## Geometry of C[C@@H]1[C@@H](O)[C@@]1(F)NC(=O)c1ccc(B(O)O)c(C(F)(F)F)c1NO, C12H13BF4N2O5, computed (gas phase, Å, at the energy minimum)

37
C[C@@H]1[C@@H](O)[C@@]1(F)NC(=O)c1ccc(B(O)O)c(C(F)(F)F)c1NO
C 0.4139 0.7778 1.7892
H -0.2004 2.2766 -5.4418
O -2.5241 2.3982 -2.0274
O -1.1919 -2.3307 4.8703
O -0.4629 -2.0998 -1.3087
H -0.8388 2.0412 -0.1887
C -0.0947 2.7212 -1.9951
F -0.3745 -4.0292 0.8451
C 0.3615 2.5376 -4.5463
N 0.8257 -2.0188 -0.6514
H 1.3635 -1.4355 -1.2838
H 0.8934 -2.6312 6.0024
O 1.5977 0.5834 -1.5370
H -1.5458 3.9382 -3.0795
B 0.0446 -2.0450 4.3706
C 0.7767 0.8832 -0.6896
F 0.2181 -4.0332 2.9052
F 1.7148 -3.9538 1.3697
C 0.2471 0.0603 2.9629
C 0.6306 -1.2856 0.5581
H -0.5368 1.0065 -3.2269
C 0.4472 -1.9944 1.7503
O 1.1294 -2.2392 5.1581
C 0.2514 -1.3396 2.9699
C 0.5114 -3.5024 1.7056
N -0.0584 1.9588 -0.8186
H 0.1248 0.5969 3.8945
H 1.3430 2.0707 -4.6030
H 0.4259 1.8593 1.8132
C -0.3590 2.0713 -3.3126
F 0.7695 3.7812 -1.9800
H -1.9020 -2.1742 4.2482
C 0.5993 0.1123 0.5796
H -0.6647 -3.0365 -1.2389
H -3.0310 1.9086 -2.6775
C -1.4082 2.9499 -2.6559
H 0.5038 3.6159 -4.5301

Rotational constants (GHz): 0.481, 0.119, 0.108